## Calculated isomers (gas phase, 298.15 K)

### C5H11NO2S (±0.19 kcal/mol)

isomer: ΔH relative to the lowest isomer listed (kcal/mol)
- COC/C=N/C[S@@](C)=O: 0.0
- COC/C=N\C[S@@](C)=O: 3.2

### C13H14ClN5O (±0.3 kcal/mol)

- CNc1cc(Cl)c(NC(=O)C/N=N/c2ccccc2)[nH]1: 0.0
- CNc1cc(Cl)c(NC(=O)C/N=N\c2ccccc2)[nH]1: 9.4

### C11H17BrFN3O3 (±0.3 kcal/mol)

- N[C@@]12C[C@@H](Br)CNC[C@@H](C(=O)O)[C@]1(C=O)C[C@@H](F)N2: 0.0
- N[C@@]12C[C@@H](Br)CNC[C@H](C(=O)O)[C@@]1(C=O)C[C@H](F)N2: 1.8
- N[C@@]12C[C@H](Br)CNC[C@@H](C(=O)O)[C@]1(C=O)C[C@H](F)N2: 2.0
- N[C@@]12C[C@@H](Br)CNC[C@H](C(=O)O)[C@]1(C=O)C[C@@H](F)N2: 2.3

### C12H26N4OS (±0.3 kcal/mol)

- NN[C@@]12CNCCC[C@@H]1CCN[C@H](OCCS)C2: 0.0
- NN[C@@]12CNCCC[C@H]1CCN[C@H](OCCS)C2: 0.1
- NN[C@@]12CNCCC[C@@H]1CCN[C@@H](OCCS)C2: 1.4
- NN[C@@]12CNCCC[C@H]1CCN[C@@H](OCCS)C2: 3.4

### C12H17FO3 (±0.7 kcal/mol)

- COc1ccc(C(CCF)(OC)OC)cc1: 0.0
- COCCC(OC)(OC)c1ccc(F)cc1: 3.0

### C15H18N4OS (±0.3 kcal/mol)

- O=C(C[C@@H]1C[C@H](Cc2ccncn2)CCN1)c1nccs1: 0.0
- O=C(C[C@@H]1C[C@@H](Cc2ccncn2)CCN1)c1nccs1: 1.2

### C4H8N3OP (±0.4 kcal/mol)

- CP(C)NC(=O)NC#N: 0.0
- CP(C)Oc1nc[nH]n1: 11.7

### C10H17NS2 (±0.2 kcal/mol)

- C1CN[C@@]23SCCC[C@@H]2SC[C@@H]3C1: 0.0
- C1CN[C@@]23SCCC[C@@H]2SC[C@H]3C1: 1.7
- C1CN[C@@]23SCCC[C@H]2SC[C@H]3C1: 4.3
- C1CN[C@@]23SCCC[C@H]2SC[C@@H]3C1: 19.7